Dissociation curves, calculated (isolated molecules, molecules kept rigid in the shapes that they have in contact, zero with the same shapes far apart, machine-learned potential, ±0.004 eV)

NCS(N)(=O)=O and acetylene, C#C, S···C:

| distance (Å) | interaction energy (eV) |
| --- | --- |
| 3.48 | -0.092 |
| 3.68 | -0.191 |
| 3.88 | -0.212 |
| 4.08 | -0.199 |
| 4.28 | -0.174 |
| 4.58 | -0.132 |
| 4.88 | -0.098 |
| 5.38 | -0.059 |
| 5.88 | -0.037 |
| 6.88 | -0.016 |
| 7.88 | -0.008 |
| 9.88 | -0.003 |

C[SiH2]SC and chlorobenzene, Clc1ccccc1, S···Cl:

| distance (Å) | interaction energy (eV) |
| --- | --- |
| 3.66 | -0.100 |
| 3.86 | -0.159 |
| 4.06 | -0.173 |
| 4.26 | -0.165 |
| 4.46 | -0.148 |
| 4.76 | -0.117 |
| 5.06 | -0.090 |
| 5.56 | -0.056 |
| 6.06 | -0.034 |
| 7.06 | -0.014 |
| 8.06 | -0.006 |
| 10.06 | -0.001 |

CC#C[C@@H](C)N and trimethylamine, CN(C)C, H···N:

| distance (Å) | interaction energy (eV) |
| --- | --- |
| 1.80 | -0.119 |
| 2.00 | -0.238 |
| 2.20 | -0.265 |
| 2.40 | -0.249 |
| 2.60 | -0.218 |
| 2.90 | -0.165 |
| 3.20 | -0.120 |
| 3.70 | -0.069 |
| 4.20 | -0.039 |
| 5.20 | -0.014 |
| 6.20 | -0.006 |
| 8.20 | -0.002 |